Calculated bond dissociation enthalpy by substituent (gas phase, 298.15 K, ±0.5 kcal/mol):

substituent: molecule | product | bond dissociation enthalpy (kcal/mol)
chloromethyl: CN(CCCl)C(=O)CC1CO1 | CN(CCCl)C(=O)[CH]C1CO1 + [H] | 93.1
2-thienyl: CN(Cc1cccs1)C(=O)CC1CO1 | CN(Cc1cccs1)C(=O)[CH]C1CO1 + [H] | 93.4
isopropyl: CC(C)CN(C)C(=O)CC1CO1 | CC(C)CN(C)C(=O)[CH]C1CO1 + [H] | 93.6
H: CN(C)C(=O)CC1CO1 | CN(C)C(=O)[CH]C1CO1 + [H] | 93.7
cyano: CN(CC#N)C(=O)CC1CO1 | CN(CC#N)C(=O)[CH]C1CO1 + [H] | 93.8

cyclopropyl: CC(C)CNCC1CC1 | CC(C)[CH]NCC1CC1 + [H] | 91.8
phenyl: CC(C)CNCc1ccccc1 | CC(C)[CH]NCc1ccccc1 + [H] | 92.6
hydroxy: CC(C)CNCO | CC(C)[CH]NCO + [H] | 92.7
methoxy: COCNCC(C)C | COCN[CH]C(C)C + [H] | 92.9
methylsulfonyl: CC(C)CNCS(C)(=O)=O | CC(C)[CH]NCS(C)(=O)=O + [H] | 93.1

ethynyl: C#CCC(C)OS(=O)(=O)O | C#C[CH2] + C[CH]OS(=O)(=O)O | 80.3
nitro: CC(C[N+](=O)[O-])OS(=O)(=O)O | C[CH]OS(=O)(=O)O + [CH2][N+](=O)[O-] | 90.5
isopropyl: CC(C)CC(C)OS(=O)(=O)O | [CH2]C(C)C + C[CH]OS(=O)(=O)O | 91.5
H: CC(C)OS(=O)(=O)O | [CH3] + C[CH]OS(=O)(=O)O | 91.7
methoxy: COCC(C)OS(=O)(=O)O | [CH2]OC + C[CH]OS(=O)(=O)O | 92.3